Bond strengths (computed, isolated molecules, 298.15 K, ±0.02 eV)

**CCCC(=N)OC**

bond: radicals formed, bond dissociation enthalpy (eV)
- C-H: [CH2]CCC(=N)OC + [H] (hydrogen atom), 4.402
- C-H: C[CH]CC(=N)OC + [H] (hydrogen atom), 4.307
- C-H: [CH2]OC(=N)CCC + [H] (hydrogen atom), 4.294
- N-H: CCCC(=[N])OC + [H] (hydrogen atom), 4.249
- C-O: CCC[C]=N + C[O] (methoxy radical), 4.248
- C-C: [CH2]CC + CO[C]=N, 4.093
- C-H: CC[CH]C(=N)OC + [H] (hydrogen atom), 4.030
- C-C: [CH3] (methyl radical) + [CH2]CC(=N)OC, 3.882
- C-C: [CH2]C (ethyl radical) + [CH2]C(=N)OC, 3.597
- C-O: CCCC(=N)[O] + [CH3] (methyl radical), 3.384

**CN(C)CC(=N)C(N)=O**

- N-H: CN(C)CC(=N)C([NH])=O + [H] (hydrogen atom), 4.954
- C-N: CN(C)CC(=N)[C]=O + [NH2] (amino radical), 4.535
- C-H: [CH2]N(C)CC(=N)C(N)=O + [H] (hydrogen atom), 4.047
- N-H: CN(C)CC(=[N])C(N)=O + [H] (hydrogen atom), 4.022
- C-C: CN(C)C[C]=N + N[C]=O, 3.836
- C-C: [CH2]N(C)C + N=[C]C(N)=O, 3.781
- C-H: CN(C)[CH]C(=N)C(N)=O + [H] (hydrogen atom), 3.533
- C-N: [CH3] (methyl radical) + C[N]CC(=N)C(N)=O, 3.379
- C-N: C[N]C + [CH2]C(=N)C(N)=O, 3.079

**CN(C)CC(=N)[SiH3]**

- C-H: [CH2]N(C)CC(=N)[SiH3] + [H] (hydrogen atom), 4.094
- Si-H: CN(C)CC(=N)[SiH2] + [H] (hydrogen atom), 3.902
- N-H: CN(C)CC(=[N])[SiH3] + [H] (hydrogen atom), 3.697
- C-H: CN(C)[CH]C(=N)[SiH3] + [H] (hydrogen atom), 3.621
- C-Si: CN(C)C[C]=N + [SiH3], 3.490
- C-N: [CH3] (methyl radical) + C[N]CC(=N)[SiH3], 3.435
- C-C: [CH2]N(C)C + N=[C][SiH3], 3.246
- C-N: C[N]C + [CH2]C(=N)[SiH3], 3.099

**COC(=N)CC(F)(F)F**

- C-F: COC(=N)C[C](F)F + [F] (fluorine atom), 5.513
- C-H: [CH2]OC(=N)CC(F)(F)F + [H] (hydrogen atom), 4.322
- N-H: COC(=[N])CC(F)(F)F + [H] (hydrogen atom), 4.312
- C-O: C[O] (methoxy radical) + N=[C]CC(F)(F)F, 4.250
- C-H: COC(=N)[CH]C(F)(F)F + [H] (hydrogen atom), 4.220
- C-C: CO[C]=N + [CH2]C(F)(F)F, 4.094
- C-C: [CH2]C(=N)OC + F[C](F)F, 3.993
- C-O: [CH3] (methyl radical) + N=C([O])CC(F)(F)F, 3.455

**COC(=N)CC1CC1**

- C-H: COC(=N)CC1[CH]C1 + [H] (hydrogen atom), 4.741
- C-H: COC(=N)C[C]1CC1 + [H] (hydrogen atom), 4.622
- C-O: C[O] (methoxy radical) + N=[C]CC1CC1, 4.471
- C-H: [CH2]OC(=N)CC1CC1 + [H] (hydrogen atom), 4.293
- N-H: COC(=[N])CC1CC1 + [H] (hydrogen atom), 4.285
- C-C: [CH2]C(=N)OC + [CH]1CC1, 4.044
- C-C: CO[C]=N + [CH2]C1CC1, 4.003
- C-H: COC(=N)[CH]C1CC1 + [H] (hydrogen atom), 3.938
- C-O: [CH3] (methyl radical) + N=C([O])CC1CC1, 3.446

**COC(=N)CCC(C)=O**

- C-H: [CH2]OC(=N)CCC(C)=O + [H] (hydrogen atom), 4.291
- N-H: COC(=[N])CCC(C)=O + [H] (hydrogen atom), 4.273
- C-O: C[O] (methoxy radical) + CC(=O)CC[C]=N, 4.228
- C-H: [CH2]C(=O)CCC(=N)OC + [H] (hydrogen atom), 4.183
- C-C: CO[C]=N + [CH2]CC(C)=O, 4.102
- C-H: COC(=N)[CH]CC(C)=O + [H] (hydrogen atom), 4.022
- C-H: COC(=N)C[CH]C(C)=O + [H] (hydrogen atom), 4.006
- C-C: COC(=N)CC[C]=O + [CH3] (methyl radical), 3.694
- C-C: [CH2]CC(=N)OC + C[C]=O (acetyl radical), 3.637
- C-C: [CH2]C(=N)OC + [CH2]C(C)=O, 3.401
- C-O: [CH3] (methyl radical) + CC(=O)CCC(=N)[O], 3.322